Conformers (computed, isolated molecules, atoms numbered as in the SMILES, hydrogens last, ±0.4 kJ/mol)

**C=C[C@H](CC#N)S/C=C\c1ccncc1**

conformer	shape	energy above the lowest (kJ/mol)
1	C1-C2-C3-C4 8°; C2-C3-C4-C5 64°; C2-C3-S7-C8 61°; C3-S7-C8-C9 156°; C8-C9-C10-C11 -155°	0.00
2	C1-C2-C3-C4 -121°; C2-C3-C4-C5 65°; C2-C3-S7-C8 -61°; C3-S7-C8-C9 170°; C8-C9-C10-C11 21°	0.05
3	C1-C2-C3-C4 -124°; C2-C3-C4-C5 -56°; C2-C3-S7-C8 -65°; C3-S7-C8-C9 -164°; C8-C9-C10-C11 -23°	0.87
4	C1-C2-C3-C4 7°; C2-C3-C4-C5 67°; C2-C3-S7-C8 -162°; C3-S7-C8-C9 -157°; C8-C9-C10-C11 -24°	2.63
5	C1-C2-C3-C4 -123°; C2-C3-C4-C5 174°; C2-C3-S7-C8 -63°; C3-S7-C8-C9 172°; C8-C9-C10-C11 -158°	2.67

**CC(=O)[C@H]1CC[C@H](S(C)(=O)=O)C1=O**

conformer	shape	energy above the lowest (kJ/mol)
1	C1-C2-C4-C5 165°; C6-C7-S8-C9 175°	0.00
2	C1-C2-C4-C5 164°; C6-C7-S8-C9 175°	4.39
3	C1-C2-C4-C5 96°; C6-C7-S8-C9 177°	6.98
4	C1-C2-C4-C5 164°; C6-C7-S8-C9 68°	16.50

**CC(=O)[C@H]1CC[C@@H](S(C)(=O)=O)C1=O**

conformer	shape	energy above the lowest (kJ/mol)
1	C1-C2-C4-C5 -166°; C6-C7-S8-C9 -174°	0.00
2	C1-C2-C4-C5 -82°; C6-C7-S8-C9 -177°	3.87
3	C1-C2-C4-C5 -159°; C6-C7-S8-C9 -170°	6.02